**Calculated enthalpies of isomers (isolated molecules, 298.15 K, machine-learned potential, ±1 kJ/mol)**

C9H10O:

| isomer | relative enthalpy (kJ/mol) |
| --- | --- |
| CO/C=C/c1ccccc1 | 0.0 |
| CO/C=C\c1ccccc1 | 3.4 |

C12H17NO2:

| isomer | relative enthalpy (kJ/mol) |
| --- | --- |
| COC/N=C(\Cc1ccc(C)cc1)OC | 0.0 |
| COC/N=C(/Cc1ccc(C)cc1)OC | 15.2 |

C15H20N4O3:

| isomer | relative enthalpy (kJ/mol) |
| --- | --- |
| O=C(Nc1cccnc1[N+](=O)[O-])[C@@]12CCCNC[C@@H]1CCC2 | 0.0 |
| O=C(Nc1cccnc1[N+](=O)[O-])[C@@]12CCCNC[C@H]1CCC2 | 6.7 |